Proton affinities (calculated, gas phase, 298.15 K, machine-learned potential, ±0.02 eV):

**C=CCC(=NO)c1ccc(C(F)(F)F)cc1**

ion formed,atom,proton affinity (eV)
C=CCC(=[NH+]O)c1ccc(C(F)(F)F)cc1,N,8.995
C=CCC(=N[OH2+])c1ccc(C(F)(F)F)cc1,O,8.066

**C=CCC(C#N)=NO**

ion formed,atom,proton affinity (eV)
C=CCC(C#N)=[NH+]O,N,8.209
C=CCC(C#[NH+])=NO,N,8.176
C=CCC(C#N)=N[OH2+],O,7.356

**C=CCC(C)=NO**

ion formed,atom,proton affinity (eV)
C=CCC(C)=[NH+]O,N,9.183
C=CCC(C)=N[OH2+],O,8.216

**C=CCC(CBr)=NO**

ion formed,atom,proton affinity (eV)
C=CCC(CBr)=[NH+]O,N,8.907
C=CCC(CBr)=N[OH2+],O,8.028

**C=CCC(CC1CO1)=NO**

ion formed,atom,proton affinity (eV)
C=CCC(CC1CO1)=[NH+]O,N,9.407

**C=CCC(CCC)=NO**

ion formed,atom,proton affinity (eV)
C=CCC(CCC)=[NH+]O,N,9.311
C=CCC(CCC)=N[OH2+],O,8.327

**C=CCC(CCO)=NO**

ion formed,atom,proton affinity (eV)
C=CCC(CCO)=[NH+]O,N,9.578
C=CCC(CCO)=N[OH2+],O,8.831

**C=CCC(CCc1ccccc1)=NO**

ion formed,atom,proton affinity (eV)
C=CCC(CCc1ccccc1)=[NH+]O,N,9.392
C=CCC(CCc1ccccc1)=N[OH2+],O,8.600